Conformers (computed, isolated molecules, atoms numbered as in the SMILES, hydrogens last, ±0.1 kcal/mol)

C#Cn1c(CCO)cnc1OCC

conformer	shape	relative energy (kcal/mol)
1	N3-C4-C5-C6 -79°; C4-C5-C6-O7 -63°; C5-C6-O7-H19 53°; N9-C10-O11-C12 0°; C10-O11-C12-C13 178°	0.00
2	N3-C4-C5-C6 -78°; C4-C5-C6-O7 -62°; C5-C6-O7-H19 53°; N9-C10-O11-C12 -2°; C10-O11-C12-C13 -80°	0.22
3	N3-C4-C5-C6 -78°; C4-C5-C6-O7 -63°; C5-C6-O7-H19 53°; N9-C10-O11-C12 3°; C10-O11-C12-C13 80°	0.22
4	N3-C4-C5-C6 -75°; C4-C5-C6-O7 178°; C5-C6-O7-H19 -179°; N9-C10-O11-C12 -1°; C10-O11-C12-C13 179°	1.41

C#Cn1cc(C(=O)CCl)nn1

conformer	shape	relative energy (kcal/mol)
1	C4-C5-C6-O7 1°; C5-C6-C8-Cl9 -180°	0.00
2	C4-C5-C6-O7 -8°; C5-C6-C8-Cl9 -76°	0.25
3	C4-C5-C6-O7 179°; C5-C6-C8-Cl9 -61°	3.44
4	C4-C5-C6-O7 -180°; C5-C6-C8-Cl9 180°	5.18

C#Cn1cc([C@](C)([C@@H](O)F)[C@@H](C=C)SC2CCCCCCC2)nn1

conformer	shape	relative energy (kcal/mol)
1	C4-C5-C6-C7 -8°; C5-C6-C8-O9 -65°; C6-C8-O9-H31 45°; C5-C6-C11-C12 166°; C6-C11-C12-C13 112°; hydrogen bond O9-H···N23 1.99 Å	0.00
2	C4-C5-C6-C7 -11°; C5-C6-C8-O9 -61°; C6-C8-O9-H31 44°; C5-C6-C11-C12 175°; C6-C11-C12-C13 -117°; hydrogen bond O9-H···N23 1.96 Å	1.55
3	C4-C5-C6-C7 -12°; C5-C6-C8-O9 -62°; C6-C8-O9-H31 45°; C5-C6-C11-C12 175°; C6-C11-C12-C13 -119°; hydrogen bond O9-H···N23 1.95 Å	2.76
4	C4-C5-C6-C7 -56°; C5-C6-C8-O9 63°; C6-C8-O9-H31 -84°; C5-C6-C11-C12 -68°; C6-C11-C12-C13 -109°; hydrogen bond O9-H···N23 2.21 Å	5.29
5	C4-C5-C6-C7 -24°; C5-C6-C8-O9 66°; C6-C8-O9-H31 -160°; C5-C6-C11-C12 -62°; C6-C11-C12-C13 -125°	5.59

C#Cn1cc([C@@](C)([C@@H](C=C)SC2CCCCCCC2)[C@H](O)F)nn1

conformer	shape	relative energy (kcal/mol)
1	C4-C5-C6-C7 -115°; C5-C6-C8-C9 172°; C6-C8-C9-C10 -119°; C6-C8-S11-C12 175°; C8-S11-C12-C13 -59°; hydrogen bond O21-H···N23 1.91 Å	0.00
2	C4-C5-C6-C7 1°; C5-C6-C8-C9 171°; C6-C8-C9-C10 -130°; C6-C8-S11-C12 149°; C8-S11-C12-C13 163°	0.30
3	C4-C5-C6-C7 169°; C5-C6-C8-C9 174°; C6-C8-C9-C10 -107°; C6-C8-S11-C12 129°; C8-S11-C12-C13 54°	4.18
4	C4-C5-C6-C7 -36°; C5-C6-C8-C9 174°; C6-C8-C9-C10 -121°; C6-C8-S11-C12 132°; C8-S11-C12-C13 158°	4.46
5	C4-C5-C6-C7 8°; C5-C6-C8-C9 171°; C6-C8-C9-C10 -109°; C6-C8-S11-C12 135°; C8-S11-C12-C13 -72°	5.65